Distorted molecules: computed positions (Å), relaxed positions (Å), forces (meV/Å, ±9) and work on the way back, half of force times distance (meV); atoms in the order of the SMILES, hydrogens last

CC(C)(C)C(O)(O)CC(F)F

25
positions, relaxed positions, forces, work
C 1.118 -1.628 0.544 1.124 -1.602 0.488 615 939 -4010 126
C 0.123 -0.941 -0.555 0.130 -0.910 -0.446 1312 2699 6601 406
C -1.148 -1.555 -0.225 -1.256 -1.525 -0.259 -4740 6802 1430 334
C 0.494 -1.068 -1.905 0.574 -1.141 -1.893 5903 -5788 899 453
C 0.137 0.574 -0.141 0.101 0.614 -0.165 -1178 3540 -2236 119
O 1.430 1.164 -0.556 1.394 1.088 -0.443 -1935 -149 2103 159
O -0.914 1.422 -1.083 -0.843 1.274 -0.991 1020 -1518 3428 306
C -0.327 1.064 1.347 -0.322 0.958 1.263 -3352 -5274 -2832 390
C -0.570 2.450 1.388 -0.598 2.424 1.461 -4445 413 3899 199
F -1.077 2.860 2.852 -0.929 2.651 2.759 1273 -1090 -3213 358
F 0.470 3.087 1.173 0.534 3.164 1.216 4894 3556 -341 286
H 2.095 -1.186 0.521 2.116 -1.166 0.395 616 365 -350 32
H 0.835 -1.574 1.532 0.810 -1.536 1.530 -1363 -122 1904 13
H 1.221 -2.613 0.146 1.185 -2.660 0.231 75 -1001 370 38
H -1.283 -2.432 -0.597 -1.232 -2.568 -0.575 -143 -6122 -1536 396
H -2.021 -1.023 -0.919 -2.004 -1.005 -0.856 1832 -680 1941 71
H -1.467 -1.427 0.883 -1.575 -1.511 0.783 526 -578 -2063 99
H 0.552 -2.249 -1.987 0.631 -2.213 -2.083 -51 2161 -722 72
H 1.494 -0.698 -2.149 1.551 -0.704 -2.084 -71 -65 284 7
H -0.107 -0.712 -2.564 -0.143 -0.733 -2.608 -4291 2088 -4056 145
H 1.438 2.035 -0.076 1.447 1.998 -0.136 221 -1227 -987 53
H -0.619 1.214 -1.942 -0.532 1.188 -1.897 579 -245 -1551 -7
H 0.480 0.736 1.878 0.458 0.662 1.962 1830 -562 2243 95
H -1.338 0.463 1.618 -1.239 0.432 1.519 2565 1437 -528 131
H -1.321 2.810 0.768 -1.385 2.819 0.827 -1694 417 -675 36

Sum of the work: 4317 meV. Energy above the relaxed shape: 4513 meV

C=CCOC/C=C/C(F)F

20
positions, relaxed positions, forces, work
C -1.870 -0.001 3.200 -1.877 -0.002 3.142 513 1059 -2270 64
C -1.498 0.740 2.140 -1.497 0.775 2.130 -558 1155 -210 21
C -0.055 1.106 1.770 -0.066 1.070 1.801 -649 -1940 1971 69
O 0.250 0.764 0.479 0.260 0.753 0.457 409 1106 -1721 15
C 0.303 -0.570 0.232 0.275 -0.632 0.219 -2209 -2452 -307 109
C 0.637 -0.915 -1.154 0.625 -0.902 -1.203 631 398 -2619 63
C 0.836 -0.015 -2.128 0.873 0.037 -2.112 171 1303 538 41
C 1.211 -0.330 -3.538 1.206 -0.320 -3.511 974 -307 2547 30
F 0.344 0.196 -4.336 0.311 0.242 -4.372 -1874 1650 -2203 109
F 2.440 0.185 -3.821 2.427 0.180 -3.855 108 138 -117 1
H -1.150 -0.531 3.727 -1.147 -0.476 3.786 1146 -694 1230 19
H -2.885 -0.185 3.380 -2.919 -0.175 3.363 -1198 -209 362 16
H -2.291 1.211 1.499 -2.237 1.239 1.489 830 -456 647 13
H 0.210 2.124 1.901 0.133 2.137 1.897 -290 1089 -9 18
H 0.604 0.551 2.468 0.596 0.532 2.489 -135 65 -99 -1
H -0.692 -1.109 0.391 -0.699 -1.082 0.447 749 814 222 15
H 0.972 -1.094 0.867 1.010 -1.120 0.876 934 -352 992 27
H 0.700 -1.952 -1.542 0.665 -1.949 -1.484 -71 388 1120 34
H 0.747 1.083 -1.958 0.841 1.088 -1.865 114 -956 106 8
H 1.222 -1.355 -3.741 1.219 -1.394 -3.694 408 -1797 -180 30

Sum of the work: 700 meV. Energy above the relaxed shape: 691 meV

O=C1N[C@@H](Oc2ccccc2)[C@H]1[SiH3]

24
positions, relaxed positions, forces, work
O -0.681 0.930 3.913 -0.686 1.047 3.974 679 1646 -2022 33
C -0.199 1.031 2.768 -0.245 1.038 2.859 -2043 -5525 7481 368
N 0.372 -0.119 2.172 0.361 0.061 2.103 -4553 34026 -8851 3393
C 0.585 0.967 1.008 0.548 0.902 0.935 -2166 -5362 -3102 328
O -0.127 0.545 -0.245 -0.222 0.552 -0.187 -1250 2027 623 85
C 0.184 -0.506 -1.061 0.172 -0.547 -0.901 5349 -720 7518 584
C 1.268 -1.353 -0.568 1.266 -1.340 -0.569 163 -770 -1615 -4
C 1.607 -2.531 -1.253 1.576 -2.440 -1.370 -6369 4220 -2827 456
C 0.724 -2.724 -2.411 0.807 -2.750 -2.481 5415 -5043 -907 322
C -0.225 -1.867 -2.823 -0.289 -1.949 -2.798 292 -5051 -3051 160
C -0.583 -0.959 -1.994 -0.607 -0.852 -2.015 -6786 7722 -919 504
C -0.195 2.046 1.760 -0.109 2.059 1.716 6370 473 -1200 303
Si -1.706 2.654 1.125 -1.741 2.715 1.043 -2082 4022 -1568 223
H 0.481 -0.843 2.337 0.469 -0.929 2.250 4159 -27336 6195 881
H 1.563 0.949 0.686 1.589 1.037 0.643 2314 1036 17 75
H 1.912 -1.140 0.251 1.883 -1.121 0.290 76 776 707 20
H 2.405 -3.093 -1.094 2.428 -3.053 -1.112 3073 -2470 956 -23
H 1.093 -3.701 -3.112 1.053 -3.606 -3.092 -1400 2845 1783 181
H -0.809 -2.125 -3.673 -0.898 -2.181 -3.660 -274 17 -590 8
H -1.472 -0.192 -2.241 -1.453 -0.219 -2.246 1724 -1962 430 42
H 0.606 2.918 1.891 0.569 2.875 1.962 -1916 -1604 319 81
H -1.645 3.376 -0.238 -1.528 3.294 -0.295 372 -730 840 28
H -2.700 1.688 1.036 -2.739 1.636 0.986 -1236 -1307 88 56
H -2.078 3.836 2.030 -2.204 3.771 1.962 89 -933 -302 35

Sum of the work: 8138 meV. Energy above the relaxed shape: 7377 meV

C=C[C@@H](O)S/C=C/C#CC

20
positions, relaxed positions, forces, work
C 2.682 1.427 -0.765 2.682 1.427 -0.765 13 -47 47 0
C 2.323 0.595 -1.740 2.323 0.595 -1.740 48 -88 -84 0
C 2.260 -0.890 -1.590 2.260 -0.890 -1.590 1168 -1024 -1589 0
O 2.760 -1.262 -0.335 2.760 -1.262 -0.335 -28 0 -146 0
S 0.567 -1.519 -1.887 0.567 -1.519 -1.887 96 -15 -47 0
C -0.291 -0.685 -0.616 -0.291 -0.685 -0.616 2 11 5 0
C -1.498 -1.080 -0.182 -1.498 -1.080 -0.182 6 4 6 0
C -2.225 -0.361 0.808 -2.225 -0.361 0.808 12 -9 -4 0
C -2.857 0.228 1.654 -2.857 0.228 1.654 1 -3 -10 0
C -3.610 0.947 2.675 -3.610 0.947 2.675 -3 33 18 0
H 2.968 1.054 0.207 2.968 1.054 0.207 2 9 -14 0
H 2.702 2.493 -0.933 2.702 2.493 -0.933 -7 33 -9 0
H 2.037 0.966 -2.715 2.037 0.966 -2.715 -4 -3 3 0
H 2.878 -1.409 -2.485 2.821 -1.361 -2.404 -1295 1103 1834 138
H 2.553 -2.190 -0.201 2.553 -2.190 -0.201 1 22 -9 0
H 0.190 0.199 -0.218 0.190 0.199 -0.218 -3 6 3 0
H -1.957 -1.973 -0.588 -1.957 -1.973 -0.588 -1 -3 2 0
H -3.001 1.731 3.122 -3.001 1.731 3.122 -10 -15 -10 0
H -4.498 1.410 2.247 -4.498 1.410 2.247 3 -1 -3 0
H -3.929 0.272 3.467 -3.929 0.272 3.467 -2 -10 7 0

Sum of the work: 138 meV. Energy above the relaxed shape: 153 meV

O=COCCO

12
positions, relaxed positions, forces, work
O -0.089 1.734 1.268 -0.129 1.595 1.144 8148 -1581 -3252 149
C 1.177 1.485 0.746 0.980 1.357 0.737 -14688 -9466 1174 2047
O 1.525 0.166 0.038 1.383 0.227 0.171 -1757 3705 3190 450
C 0.468 -0.906 0.065 0.426 -0.860 0.108 5320 1211 1132 -60
C -0.495 -0.662 -0.842 -0.719 -0.624 -0.863 -9287 -1377 -2756 1043
O -2.015 -0.068 -0.232 -1.872 -0.070 -0.277 6096 2718 2006 388
H 1.866 2.085 0.681 1.811 2.063 0.785 7346 6310 -472 -296
H 1.083 -1.748 -0.100 1.034 -1.699 -0.218 600 -991 -755 6
H -0.025 -1.128 0.916 0.039 -1.051 1.108 -924 101 3795 339
H -0.365 0.002 -1.601 -0.350 -0.016 -1.696 792 1595 -2066 90
H -1.054 -1.576 -1.201 -1.021 -1.589 -1.268 1297 754 107 13
H -1.439 0.735 0.364 -1.585 0.667 0.275 -2945 -2979 -2105 410

Sum of the work: 4578 meV. Energy above the relaxed shape: 5091 meV